**Effects of one substituent (calculated, gas phase, 298.15 K, machine-learned potential, ±0.02 eV)**

Deprotonation enthalpy:

substituent: molecule; product; deprotonation enthalpy (eV)
nitro: CC(C)CC(C)C[N+](=O)[O-]; CC(C)CC(C)[CH-][N+](=O)[O-]; 15.385
acetyl: CC(=O)CC(C)CC(C)C; CC(=O)[CH-]C(C)CC(C)C; 15.704
formyl: CC(C)CC(C)CC=O; CC(C)CC(C)[CH-]C=O; 15.726
carboxy: CC(C)CC(C)CC(=O)O; CC(C)CC(C)[CH-]C(=O)O; 15.897
methylsulfonyl: CC(C)CC(C)CS(C)(=O)=O; CC(C)CC(C)[CH-]S(C)(=O)=O; 15.930
methoxycarbonyl: COC(=O)CC(C)CC(C)C; COC(=O)[CH-]C(C)CC(C)C; 16.022
cyano: CC(C)CC(C)CC#N; CC(C)CC(C)[CH-]C#N; 16.158
carbamoyl: CC(C)CC(C)CC(N)=O; CC(C)CC(C)[CH-]C(N)=O; 16.202

Proton affinity:

substituent: molecule; product; proton affinity (eV)
nitro: NCc1ccc2nc([N+](=O)[O-])[nH]c2c1; NCc1ccc2[nH+]c([N+](=O)[O-])[nH]c2c1; 9.385
cyano: N#Cc1nc2ccc(CN)cc2[nH]1; N#Cc1[nH]c2cc(CN)ccc2[nH+]1; 9.464
trifluoromethyl: NCc1ccc2nc(C(F)(F)F)[nH]c2c1; NCc1ccc2[nH+]c(C(F)(F)F)[nH]c2c1; 9.599
fluoro: NCc1ccc2nc(F)[nH]c2c1; NCc1ccc2[nH+]c(F)[nH]c2c1; 9.607
formyl: NCc1ccc2nc(C=O)[nH]c2c1; NCc1ccc2[nH+]c(C=O)[nH]c2c1; 9.643
carbamoyl: NCc1ccc2nc(C(N)=O)[nH]c2c1; NCc1ccc2[nH+]c(C(N)=O)[nH]c2c1; 9.660
methylsulfonyl: CS(=O)(=O)c1nc2ccc(CN)cc2[nH]1; CS(=O)(=O)c1[nH]c2cc(CN)ccc2[nH+]1; 9.662
carboxy: NCc1ccc2nc(C(=O)O)[nH]c2c1; NCc1ccc2[nH+]c(C(=O)O)[nH]c2c1; 9.753
acetyl: CC(=O)c1nc2ccc(CN)cc2[nH]1; CC(=O)c1[nH]c2cc(CN)ccc2[nH+]1; 9.785
chloro: NCc1ccc2nc(Cl)[nH]c2c1; NCc1ccc2[nH+]c(Cl)[nH]c2c1; 9.791
hydroxy: NCc1ccc2nc(O)[nH]c2c1; NCc1ccc2[nH+]c(O)[nH]c2c1; 9.795
bromo: NCc1ccc2nc(Br)[nH]c2c1; NCc1ccc2[nH+]c(Br)[nH]c2c1; 9.842
mercapto: NCc1ccc2nc(S)[nH]c2c1; NCc1ccc2[nH+]c(S)[nH]c2c1; 9.950
methoxy: COc1nc2ccc(CN)cc2[nH]1; COc1[nH]c2cc(CN)ccc2[nH+]1; 9.982
methoxycarbonyl: COC(=O)c1nc2ccc(CN)cc2[nH]1; COC(=O)c1[nH]c2cc(CN)ccc2[nH+]1; 10.021
H: NCc1ccc2nc[nH]c2c1; NCc1ccc2[nH+]c[nH]c2c1; 10.033
ethynyl: C#Cc1nc2ccc(CN)cc2[nH]1; C#Cc1[nH]c2cc(CN)ccc2[nH+]1; 10.037
acetamido: CC(=O)Nc1nc2ccc(CN)cc2[nH]1; CC(=O)Nc1[nH]c2cc(CN)ccc2[nH+]1; 10.051
acetoxy: CC(=O)Oc1nc2ccc(CN)cc2[nH]1; CC(=O)Oc1[nH]c2cc(CN)ccc2[nH+]1; 10.081
methylthio: CSc1nc2ccc(CN)cc2[nH]1; CSc1[nH]c2cc(CN)ccc2[nH+]1; 10.082
vinyl: C=Cc1nc2ccc(CN)cc2[nH]1; C=Cc1[nH]c2cc(CN)ccc2[nH+]1; 10.153
hydroxymethyl: NCc1ccc2nc(CO)[nH]c2c1; NCc1ccc2[nH+]c(CO)[nH]c2c1; 10.185
amino: NCc1ccc2nc(N)[nH]c2c1; NCc1ccc2[nH+]c(N)[nH]c2c1; 10.205
methyl: Cc1nc2ccc(CN)cc2[nH]1; Cc1[nH]c2cc(CN)ccc2[nH+]1; 10.207
cyclopropyl: NCc1ccc2nc(C3CC3)[nH]c2c1; NCc1ccc2[nH+]c(C3CC3)[nH]c2c1; 10.257
ethyl: CCc1nc2ccc(CN)cc2[nH]1; CCc1[nH]c2cc(CN)ccc2[nH+]1; 10.266
phenyl: NCc1ccc2nc(-c3ccccc3)[nH]c2c1; NCc1ccc2[nH+]c(-c3ccccc3)[nH]c2c1; 10.270
isopropyl: CC(C)c1nc2ccc(CN)cc2[nH]1; CC(C)c1[nH]c2cc(CN)ccc2[nH+]1; 10.294
aminomethyl: NCc1ccc2nc(CN)[nH]c2c1; NCc1ccc2[nH+]c(CN)[nH]c2c1; 10.305
tert-butyl: CC(C)(C)c1nc2ccc(CN)cc2[nH]1; CC(C)(C)c1[nH]c2cc(CN)ccc2[nH+]1; 10.341
benzyl: NCc1ccc2nc(Cc3ccccc3)[nH]c2c1; NCc1ccc2[nH+]c(Cc3ccccc3)[nH]c2c1; 10.351
dimethylamino: CN(C)c1nc2ccc(CN)cc2[nH]1; CN(C)c1[nH]c2cc(CN)ccc2[nH+]1; 10.433

trifluoromethoxy: CC(C)(C)CC(N)OC(F)(F)F; CC(C)(C)CC([NH3+])OC(F)(F)F; 9.079
cyanomethyl: CC(C)(C)CC(N)CC#N; CC(C)(C)CC([NH3+])CC#N; 9.398
4-nitrophenyl: CC(C)(C)CC(N)c1ccc([N+](=O)[O-])cc1; CC(C)(C)CC([NH3+])c1ccc([N+](=O)[O-])cc1; 9.445
H: CC(C)(C)CCN; CC(C)(C)CC[NH3+]; 9.614
methoxymethyl: COCC(N)CC(C)(C)C; COCC([NH3+])CC(C)(C)C; 9.962
aminomethyl: CC(C)(C)CC(N)CN; CC(C)(C)CC([NH3+])CN; 10.103